**Vibrations of O=C(CCC(=O)C(F)(F)F)c1ccc(Cl)cc1, C11H8ClF3O2, calculated (gas phase, harmonic)**

Harmonic vibrations (cm^-1): 16, 25, 27, 44, 83, 101, 110, 181, 214, 237, 262, 276, 316, 338, 366, 413, 426, 465, 472, 499, 533, 563, 585, 601, 637, 698, 711, 730, 779, 784, 838, 855, 950, 964, 978, 1000, 1010, 1028, 1036, 1089, 1120, 1124, 1181, 1196, 1204, 1231, 1259, 1277, 1315, 1328, 1336, 1391, 1423, 1432, 1452, 1460, 1529, 1616, 1641, 1742, 1817, 3053, 3060, 3101, 3118, 3200, 3206, 3218, 3219
Zero-point energy: 107.9 kcal/mol
Entropy at 298.15 K (vibrations below 60 cm^-1 counted as 60): 531.3 J/(mol K)
Rotational constants (GHz): 1.574, 0.134, 0.131